**Enthalpies of homolysis, computed (gas phase, 298.15 K, machine-learned potential, ±3 kJ/mol)**

**N#Cc1cccc(S(=O)(=O)NC[N+](=O)[O-])c1**

| bond | radicals formed | enthalpy of homolysis (kJ/mol) |
| --- | --- | --- |
| C-C | [C]#N + O=[N+]([O-])CNS(=O)(=O)c1c[c]ccc1 | 553 |
| C-S | N#Cc1c[c]ccc1 + O=[N+]([O-])CN[S](=O)=O | 357 |
| N-S | N#Cc1cccc([S](=O)=O)c1 + [NH]C[N+](=O)[O-] | 310 |
| C-N | N#Cc1cccc(S([NH])(=O)=O)c1 + [CH2][N+](=O)[O-] | 379 |
| C-H | N#Cc1[c]ccc(S(=O)(=O)NC[N+](=O)[O-])c1 + hydrogen atom, [H] | 482 |
| C-H | N#Cc1c[c]cc(S(=O)(=O)NC[N+](=O)[O-])c1 + hydrogen atom, [H] | 478 |
| C-H | N#Cc1cc[c]c(S(=O)(=O)NC[N+](=O)[O-])c1 + hydrogen atom, [H] | 481 |
| N-H | N#Cc1cccc(S(=O)(=O)[N]C[N+](=O)[O-])c1 + hydrogen atom, [H] | 450 |
| C-H | N#Cc1cccc(S(=O)(=O)N[CH][N+](=O)[O-])c1 + hydrogen atom, [H] | 383 |
| C-H | N#Cc1[c]c(S(=O)(=O)NC[N+](=O)[O-])ccc1 + hydrogen atom, [H] | 487 |
| C-N | [CH2]NS(=O)(=O)c1cccc(C#N)c1 + O=[N+][O-] | 238 |

**NC(=O)CNS(=O)(=O)c1cccc(C(=O)O)c1**

| bond | radicals formed | enthalpy of homolysis (kJ/mol) |
| --- | --- | --- |
| C-N | amino radical, [NH2] + O=[C]CNS(=O)(=O)c1cccc(C(=O)O)c1 | 420 |
| C-C | N[C]=O + [CH2]NS(=O)(=O)c1cccc(C(=O)O)c1 | 347 |
| C-N | [CH2]C(N)=O + [NH]S(=O)(=O)c1cccc(C(=O)O)c1 | 363 |
| N-S | [NH]CC(N)=O + O=C(O)c1cccc([S](=O)=O)c1 | 305 |
| C-S | NC(=O)CN[S](=O)=O + O=C(O)c1c[c]ccc1 | 354 |
| C-C | NC(=O)CNS(=O)(=O)c1c[c]ccc1 + O=[C]O | 443 |
| C-O | NC(=O)CNS(=O)(=O)c1cccc([C]=O)c1 + hydroxyl radical, [OH] | 456 |
| N-H | [NH]C(=O)CNS(=O)(=O)c1cccc(C(=O)O)c1 + hydrogen atom, [H] | 471 |
| C-H | NC(=O)[CH]NS(=O)(=O)c1cccc(C(=O)O)c1 + hydrogen atom, [H] | 359 |
| N-H | NC(=O)C[N]S(=O)(=O)c1cccc(C(=O)O)c1 + hydrogen atom, [H] | 425 |
| C-H | NC(=O)CNS(=O)(=O)c1[c]ccc(C(=O)O)c1 + hydrogen atom, [H] | 481 |
| C-H | NC(=O)CNS(=O)(=O)c1c[c]cc(C(=O)O)c1 + hydrogen atom, [H] | 475 |
| C-H | NC(=O)CNS(=O)(=O)c1cc[c]c(C(=O)O)c1 + hydrogen atom, [H] | 473 |
| O-H | NC(=O)CNS(=O)(=O)c1cccc(C([O])=O)c1 + hydrogen atom, [H] | 456 |
| C-H | NC(=O)CNS(=O)(=O)c1[c]c(C(=O)O)ccc1 + hydrogen atom, [H] | 474 |

**NC(=O)CNS(=O)(=O)c1cccc(C=O)c1**

| bond | radicals formed | enthalpy of homolysis (kJ/mol) |
| --- | --- | --- |
| C-N | amino radical, [NH2] + O=[C]CNS(=O)(=O)c1cccc(C=O)c1 | 425 |
| C-C | N[C]=O + [CH2]NS(=O)(=O)c1cccc(C=O)c1 | 352 |
| C-N | [CH2]C(N)=O + [NH]S(=O)(=O)c1cccc(C=O)c1 | 379 |
| N-S | [NH]CC(N)=O + O=Cc1cccc([S](=O)=O)c1 | 310 |
| C-S | NC(=O)CN[S](=O)=O + O=Cc1c[c]ccc1 | 358 |
| C-C | NC(=O)CNS(=O)(=O)c1c[c]ccc1 + formyl radical, [CH]=O | 416 |
| N-H | [NH]C(=O)CNS(=O)(=O)c1cccc(C=O)c1 + hydrogen atom, [H] | 473 |
| C-H | NC(=O)[CH]NS(=O)(=O)c1cccc(C=O)c1 + hydrogen atom, [H] | 390 |
| N-H | NC(=O)C[N]S(=O)(=O)c1cccc(C=O)c1 + hydrogen atom, [H] | 433 |
| C-H | NC(=O)CNS(=O)(=O)c1[c]ccc(C=O)c1 + hydrogen atom, [H] | 481 |
| C-H | NC(=O)CNS(=O)(=O)c1c[c]cc(C=O)c1 + hydrogen atom, [H] | 476 |
| C-H | NC(=O)CNS(=O)(=O)c1cc[c]c(C=O)c1 + hydrogen atom, [H] | 476 |
| C-H | NC(=O)CNS(=O)(=O)c1cccc([C]=O)c1 + hydrogen atom, [H] | 383 |
| C-H | NC(=O)CNS(=O)(=O)c1[c]c(C=O)ccc1 + hydrogen atom, [H] | 480 |